Computed enthalpies of isomers of C7H18N2 (gas phase, 298.15 K, machine-learned potential, ±0.018 eV)

| isomer | relative enthalpy (eV) |
| --- | --- |
| CC(C)C[C@H](N)CCN | 0.000 |
| CC(C)CC(CN)CN | 0.083 |
| CC(C)[C@H](CN)CCN | 0.171 |
| NCCCCCCCN | 0.203 |
| C[C@H](CN)CCN(C)C | 0.554 |
| CN(C)C(C)(C)CCN | 0.556 |
| C[C@H](CCCN)N(C)C | 0.599 |
| C[C@H](CN(C)C)N(C)C | 1.074 |